Computed positions (Å), molecules relaxed and distorted. Atoms in the order of the SMILES, hydrogens last

## NC(=O)N1C[C@H]1CO

Relaxed:
{"atoms": ["N", "C", "O", "N", "C", "C", "C", "O", "H", "H", "H", "H", "H", "H", "H", "H"],
 "positions": [[-1.853, -0.977, 1.651], [-0.546, -0.909, 1.32], [0.359, -1.299, 2.024], [-0.385, -0.314, 0.024], [0.701, -0.955, -0.767], [0.921, 0.355, -0.152], [0.837, 1.63, -0.948], [-0.089, 1.533, -2.006], [-2.548, -0.652, 1.009], [-2.111, -1.392, 2.525], [0.48, -1.019, -1.821], [1.181, -1.802, -0.297], [1.55, 0.369, 0.729], [0.576, 2.451, -0.273], [1.807, 1.853, -1.39], [-0.879, 1.13, -1.627]]}

4.115 eV higher:
{"atoms": ["N", "C", "O", "N", "C", "C", "C", "O", "H", "H", "H", "H", "H", "H", "H", "H"],
 "positions": [[-1.853, -0.977, 1.651], [-0.819, -0.793, 1.109], [0.359, -1.299, 2.024], [-0.385, -0.314, 0.024], [0.701, -0.955, -0.767], [0.921, 0.355, -0.152], [0.837, 1.63, -0.948], [-0.089, 1.533, -2.006], [-2.548, -0.652, 1.009], [-2.111, -1.392, 2.525], [0.48, -1.019, -1.821], [1.181, -1.802, -0.297], [1.55, 0.369, 0.729], [0.576, 2.451, -0.273], [1.807, 1.853, -1.39], [-0.879, 1.13, -1.627]]}

## COC(=O)/C=C/C=C\C=C/P(C)C

6.222 eV higher:
{"atoms": ["C", "O", "C", "O", "C", "C", "C", "C", "C", "C", "P", "C", "C", "H", "H", "H", "H", "H", "H", "H", "H", "H", "H", "H", "H", "H", "H", "H"],
 "positions": [[-1.918, -3.429, -5.271], [-2.087, -3.032, -4.008], [-1.039, -2.186, -3.311], [-0.24, -1.637, -3.951], [-1.693, -1.913, -2.085], [-0.915, -1.018, -1.2], [-1.193, -0.959, 0.227], [-0.534, -0.158, 1.003], [0.691, 0.773, 0.711], [1.326, 1.417, 1.463], [0.816, 1.867, 3.314], [2.489, 1.454, 4.067], [0.788, 3.737, 3.198], [-0.929, -3.895, -5.549], [-2.597, -3.907, -5.79], [-1.759, -2.365, -5.885], [-2.53, -2.394, -1.492], [0.043, -0.74, -1.638], [-2.087, -1.29, 0.523], [-0.882, 0.258, 1.923], [1.111, 0.503, -0.428], [2.23, 2.046, 1.034], [2.419, 1.968, 5.151], [3.151, 2.05, 3.384], [2.646, 0.447, 3.987], [0.752, 4.09, 4.187], [-0.031, 3.983, 2.699], [1.889, 4.165, 2.706]]}

Relaxed:
{"atoms": ["C", "O", "C", "O", "C", "C", "C", "C", "C", "C", "P", "C", "C", "H", "H", "H", "H", "H", "H", "H", "H", "H", "H", "H", "H", "H", "H", "H"],
 "positions": [[-1.752, -3.306, -5.329], [-2.068, -3.021, -3.965], [-1.206, -2.188, -3.355], [-0.24, -1.714, -3.905], [-1.609, -1.947, -1.959], [-0.892, -1.124, -1.177], [-1.241, -0.841, 0.195], [-0.568, -0.021, 1.033], [0.63, 0.723, 0.7], [1.286, 1.537, 1.551], [0.808, 1.865, 3.275], [2.437, 1.541, 4.065], [0.886, 3.702, 3.222], [-0.776, -3.78, -5.4], [-2.53, -3.976, -5.676], [-1.744, -2.389, -5.915], [-2.497, -2.45, -1.601], [-0.019, -0.659, -1.618], [-2.126, -1.34, 0.573], [-0.943, 0.099, 2.041], [1.025, 0.613, -0.302], [2.179, 2.04, 1.183], [2.401, 1.866, 5.105], [3.246, 2.067, 3.556], [2.642, 0.472, 4.048], [0.789, 4.093, 4.235], [0.057, 4.082, 2.629], [1.824, 4.056, 2.792]]}

## NC(=O)CC#Cc1ccco1

4.034 eV higher:
{"atoms": ["N", "C", "O", "C", "C", "C", "C", "C", "C", "C", "O", "H", "H", "H", "H", "H", "H", "H"],
 "positions": [[-2.381, 0.523, 1.882], [-2.918, -0.667, 1.552], [-3.92, -1.064, 1.89], [-2.043, -1.583, 0.537], [-0.815, -0.871, 0.018], [0.165, -0.534, -0.393], [1.398, 0.244, -0.774], [1.626, 0.908, -1.871], [3.096, 1.324, -1.826], [3.568, 0.558, -0.64], [2.638, -0.045, 0.119], [-1.424, 0.906, 1.35], [-2.798, 1.234, 2.336], [-1.91, -2.326, 1.191], [-2.719, -1.953, -0.278], [1.058, 1.272, -2.613], [3.611, 1.862, -2.44], [4.478, 0.653, -0.254]]}

Relaxed:
{"atoms": ["N", "C", "O", "C", "C", "C", "C", "C", "C", "C", "O", "H", "H", "H", "H", "H", "H", "H"],
 "positions": [[-2.393, 0.555, 1.783], [-2.923, -0.653, 1.494], [-3.985, -1.046, 1.928], [-2.099, -1.543, 0.562], [-0.852, -0.975, 0.071], [0.176, -0.464, -0.306], [1.374, 0.136, -0.759], [1.663, 0.9, -1.849], [3.051, 1.217, -1.759], [3.497, 0.622, -0.625], [2.495, -0.041, 0.002], [-1.505, 0.835, 1.411], [-2.899, 1.16, 2.403], [-1.905, -2.465, 1.11], [-2.752, -1.808, -0.269], [0.965, 1.192, -2.613], [3.635, 1.804, -2.443], [4.457, 0.578, -0.145]]}

## COC/C=C/[C@H](O)[Si](C)(C)C

3.336 eV higher:
{"atoms": ["C", "O", "C", "C", "C", "C", "O", "Si", "C", "C", "C", "H", "H", "H", "H", "H", "H", "H", "H", "H", "H", "H", "H", "H", "H", "H", "H", "H", "H"],
 "positions": [[-0.063, 3.69, -2.82], [0.064, 2.371, -2.168], [-1.212, 1.702, -2.04], [-1.027, 0.459, -1.442], [0.101, -0.203, -1.0], [0.187, -1.4, -0.352], [-0.992, -2.327, -0.379], [0.539, -1.307, 1.527], [0.854, -3.04, 2.323], [-0.949, -0.247, 2.341], [2.12, -0.317, 1.707], [0.983, 4.086, -2.88], [-0.534, 3.51, -3.918], [-0.765, 4.145, -2.214], [-1.745, 1.503, -3.079], [-1.864, 2.371, -1.509], [-2.049, 0.051, -1.214], [0.938, 0.317, -1.147], [0.948, -1.961, -0.63], [-1.232, -2.351, -1.326], [0.979, -2.841, 3.345], [-0.008, -3.578, 2.191], [1.664, -3.555, 1.855], [-0.802, -0.305, 3.448], [-1.921, -1.101, 2.115], [-1.086, 0.649, 1.956], [2.391, -0.219, 2.789], [1.885, 0.801, 1.405], [2.898, -0.763, 1.231]]}

Relaxed:
{"atoms": ["C", "O", "C", "C", "C", "C", "O", "Si", "C", "C", "C", "H", "H", "H", "H", "H", "H", "H", "H", "H", "H", "H", "H", "H", "H", "H", "H", "H", "H"],
 "positions": [[-0.095, 3.573, -2.814], [0.016, 2.317, -2.187], [-1.243, 1.705, -2.045], [-1.114, 0.377, -1.377], [0.044, -0.161, -0.993], [0.181, -1.481, -0.309], [-0.997, -2.286, -0.391], [0.536, -1.267, 1.549], [0.767, -2.96, 2.295], [-0.925, -0.401, 2.316], [2.089, -0.246, 1.73], [0.907, 3.984, -2.897], [-0.528, 3.478, -3.814], [-0.717, 4.254, -2.227], [-1.714, 1.585, -3.031], [-1.908, 2.353, -1.457], [-2.044, -0.151, -1.199], [0.959, 0.393, -1.164], [1.032, -2.014, -0.757], [-1.244, -2.346, -1.318], [0.966, -2.894, 3.366], [-0.129, -3.562, 2.151], [1.604, -3.485, 1.833], [-0.796, -0.291, 3.394], [-1.838, -0.969, 2.137], [-1.055, 0.593, 1.888], [2.353, -0.13, 2.782], [1.958, 0.75, 1.307], [2.936, -0.717, 1.228]]}